Enthalpies of homolysis, computed (isolated molecules, 298.15 K, some bonds left out, from a machine-learned potential, ±2 kJ/mol):

N#Cc1ccc(C2C=C(CC(=O)O)C2)cc1:

bond	radicals formed	enthalpy of homolysis (kJ/mol)
C-C	[CH2]C1=CC(c2ccc(C#N)cc2)C1 + O=[C]O	328.1
C-H	N#Cc1ccc([C]2C=C(CC(=O)O)C2)cc1 + [H]	341.0
C-H	N#Cc1ccc(C2C=C([CH]C(=O)O)C2)cc1 + [H]	343.6
C-H	N#Cc1ccc(C2[CH]C(CC(=O)O)=C2)cc1 + [H]	384.5
C-C	N#Cc1cc[c]cc1 + O=C(O)CC1=C[CH]C1	406.7
C-C	N#Cc1ccc(C2C=[C]C2)cc1 + [CH2]C(=O)O	422.6
C-O	N#Cc1ccc(C2C=C(C[C]=O)C2)cc1 + [OH]	458.6
O-H	N#Cc1ccc(C2C=C(CC([O])=O)C2)cc1 + [H]	460.5
C-H	N#Cc1ccc(C2[C]=C(CC(=O)O)C2)cc1 + [H]	468.8
C-H	N#Cc1c[c]c(C2C=C(CC(=O)O)C2)cc1 + [H]	473.6
C-H	N#Cc1[c]cc(C2C=C(CC(=O)O)C2)cc1 + [H]	477.9
C-C	[C]#N + O=C(O)CC1=CC(c2cc[c]cc2)C1	564.0

NC(NO)c1nn[nH]n1:

bond	radicals formed	enthalpy of homolysis (kJ/mol)
C-N	N[CH]c1nn[nH]n1 + [NH]O	232.2
N-O	[NH]C(N)c1nn[nH]n1 + [OH]	272.6
C-N	[NH2] + ON[CH]c1nn[nH]n1	316.9
O-H	NC(N[O])c1nn[nH]n1 + [H]	321.6
C-H	N[C](NO)c1nn[nH]n1 + [H]	341.4
N-H	NC([N]O)c1nn[nH]n1 + [H]	351.1
N-H	[NH]C(NO)c1nn[nH]n1 + [H]	436.3
C-C	N[CH]NO + [c]1nn[nH]n1	447.0
N-H	NC(NO)C1=N[N]N=N1 + [H]	465.0

Cc1ccc2ccc(C(N)=O)cc2n1:

bond	radicals formed	enthalpy of homolysis (kJ/mol)
C-H	[CH2]c1ccc2ccc(C(N)=O)cc2n1 + [H]	379.9
C-N	Cc1ccc2ccc([C]=O)cc2n1 + [NH2]	411.6
C-C	[CH3] + NC(=O)c1ccc2cc[c]nc2c1	416.4
C-C	Cc1ccc2cc[c]cc2n1 + N[C]=O	422.2
N-H	Cc1ccc2ccc(C([NH])=O)cc2n1 + [H]	463.7
C-H	Cc1ccc2c[c]c(C(N)=O)cc2n1 + [H]	469.9
C-H	Cc1c[c]c2ccc(C(N)=O)cc2n1 + [H]	470.7
C-H	Cc1[c]cc2ccc(C(N)=O)cc2n1 + [H]	471.9
C-H	Cc1ccc2ccc(C(N)=O)[c]c2n1 + [H]	472.4
C-H	Cc1ccc2[c]cc(C(N)=O)cc2n1 + [H]	472.4

CC(=O)OC1CC(C2CC2)CCC1=O:

bond	radicals formed	enthalpy of homolysis (kJ/mol)
C-O	CC([O])=O + O=C1[CH]CC(C2CC2)CC1	338.4
C-H	CC(=O)O[C]1CC(C2CC2)CCC1=O + [H]	376.8
C-H	CC(=O)OC1CC(C2CC2)C[CH]C1=O + [H]	390.4
C-C	[CH3] + O=[C]OC1CC(C2CC2)CCC1=O	399.7
C-H	CC(=O)OC1C[C](C2CC2)CCC1=O + [H]	403.5
C-C	CC(=O)OC1C[CH]CCC1=O + [CH]1CC1	412.6
C-O	C[C]=O + [O]C1CC(C2CC2)CCC1=O	413.1
C-H	CC(=O)OC1CC(C2CC2)[CH]CC1=O + [H]	415.3
C-H	[CH2]C(=O)OC1CC(C2CC2)CCC1=O + [H]	418.8
C-H	CC(=O)OC1[CH]C(C2CC2)CCC1=O + [H]	419.6
C-H	CC(=O)OC1CC([C]2CC2)CCC1=O + [H]	445.3
C-H	CC(=O)OC1CC(C2[CH]C2)CCC1=O + [H]	456.0

COc1cccc(S(C)(=O)=O)c1Br:

bond	radicals formed	enthalpy of homolysis (kJ/mol)
C-O	[CH3] + CS(=O)(=O)c1cccc([O])c1Br	273.8
C-S	COc1cccc([S](=O)=O)c1Br + [CH3]	301.2
C-Br	COc1[c]c(S(C)(=O)=O)ccc1 + [Br]	325.0
C-S	COc1ccc[c]c1Br + C[S](=O)=O	333.6
C-H	[CH2]Oc1cccc(S(C)(=O)=O)c1Br + [H]	411.5
C-O	C[O] + CS(=O)(=O)c1ccc[c]c1Br	424.9
C-H	[CH2]S(=O)(=O)c1cccc(OC)c1Br + [H]	435.2
C-H	COc1[c]ccc(S(C)(=O)=O)c1Br + [H]	470.8
C-H	COc1c[c]cc(S(C)(=O)=O)c1Br + [H]	474.3
C-H	COc1cc[c]c(S(C)(=O)=O)c1Br + [H]	483.8

CC=Cc1cccc(C(N)=O)c1:

bond	radicals formed	enthalpy of homolysis (kJ/mol)
C-H	[CH2]C=Cc1cccc(C(N)=O)c1 + [H]	347.2
C-N	CC=Cc1cccc([C]=O)c1 + [NH2]	409.9
C-C	CC=Cc1c[c]ccc1 + N[C]=O	420.7
C-C	[CH3] + [CH]=Cc1cccc(C(N)=O)c1	425.5
C-H	CC=[C]c1cccc(C(N)=O)c1 + [H]	437.3
C-H	C[C]=Cc1cccc(C(N)=O)c1 + [H]	451.1
C-H	CC=Cc1[c]c(C(N)=O)ccc1 + [H]	461.6
N-H	CC=Cc1cccc(C([NH])=O)c1 + [H]	461.8
C-H	CC=Cc1cc[c]c(C(N)=O)c1 + [H]	465.1
C-H	CC=Cc1[c]ccc(C(N)=O)c1 + [H]	469.5
C-H	CC=Cc1c[c]cc(C(N)=O)c1 + [H]	472.0
C-C	[CH]=CC + NC(=O)c1c[c]ccc1	489.4

CC(=O)OOCOc1ccccc1:

bond	radicals formed	enthalpy of homolysis (kJ/mol)
O-O	CC([O])=O + [O]COc1ccccc1	148.3
C-O	CC(=O)O[O] + [CH2]Oc1ccccc1	328.4
C-O	C[C]=O + [O]OCOc1ccccc1	338.5
C-H	[CH2]C(=O)OOCOc1ccccc1 + [H]	414.5
C-O	CC(=O)OOC[O] + [c]1ccccc1	423.0
C-H	CC(=O)OOCOc1c[c]ccc1 + [H]	471.1
C-H	CC(=O)OOCOc1[c]cccc1 + [H]	473.6
C-H	CC(=O)OOCOc1cc[c]cc1 + [H]	474.9

FC(F)(F)C1CCC(c2ccncc2)C1:

bond	radicals formed	enthalpy of homolysis (kJ/mol)
C-H	FC(F)(F)C1CC[C](c2ccncc2)C1 + [H]	353.0
C-H	FC(F)(F)C1[CH]C(c2ccncc2)CC1 + [H]	408.1
C-H	FC(F)(F)C1[CH]CC(c2ccncc2)C1 + [H]	409.0
C-H	FC(F)(F)C1C[CH]C(c2ccncc2)C1 + [H]	410.0
C-H	FC(F)(F)[C]1CCC(c2ccncc2)C1 + [H]	410.0
C-C	F[C](F)F + [CH]1CCC(c2ccncc2)C1	412.5
C-C	FC(F)(F)C1C[CH]CC1 + [c]1ccncc1	417.3
C-H	FC(F)(F)C1CCC(c2c[c]ncc2)C1 + [H]	448.5
C-H	FC(F)(F)C1CCC(c2[c]cncc2)C1 + [H]	470.3
C-F	[F] + F[C](F)C1CCC(c2ccncc2)C1	535.6